Bond dissociation enthalpies, computed (gas phase, 298.15 K, ±2 kJ/mol)

Nc1cccnc1C(F)(F)F:

| bond | radicals formed | bond dissociation enthalpy (kJ/mol) |
| --- | --- | --- |
| N-H | [NH]c1cccnc1C(F)(F)F + hydrogen atom, [H] | 394 |
| C-C | Nc1[c]nccc1 + F[C](F)F | 432 |
| C-N | amino radical, [NH2] + FC(F)(F)c1[c]cccn1 | 441 |
| C-H | Nc1cc[c]nc1C(F)(F)F + hydrogen atom, [H] | 456 |
| C-H | Nc1[c]ccnc1C(F)(F)F + hydrogen atom, [H] | 474 |
| C-H | Nc1c[c]cnc1C(F)(F)F + hydrogen atom, [H] | 474 |
| C-F | Nc1cccnc1[C](F)F + fluorine atom, [F] | 499 |

CCc1cccc(C(=O)NCBr)c1:

| bond | radicals formed | bond dissociation enthalpy (kJ/mol) |
| --- | --- | --- |
| C-Br | [CH2]NC(=O)c1cccc(CC)c1 + bromine atom, [Br] | 268 |
| C-C | methyl radical, [CH3] + [CH2]c1cccc(C(=O)NCBr)c1 | 325 |
| C-H | C[CH]c1cccc(C(=O)NCBr)c1 + hydrogen atom, [H] | 365 |
| C-N | CCc1cccc(C([NH])=O)c1 + [CH2]Br | 394 |
| C-H | CCc1cccc(C(=O)N[CH]Br)c1 + hydrogen atom, [H] | 399 |
| C-N | CCc1cccc([C]=O)c1 + [NH]CBr | 401 |
| C-H | [CH2]Cc1cccc(C(=O)NCBr)c1 + hydrogen atom, [H] | 426 |
| C-C | CCc1c[c]ccc1 + O=[C]NCBr | 430 |
| C-C | ethyl radical, [CH2]C + O=C(NCBr)c1c[c]ccc1 | 430 |
| N-H | CCc1cccc(C(=O)[N]CBr)c1 + hydrogen atom, [H] | 448 |
| C-H | CCc1cc[c]c(C(=O)NCBr)c1 + hydrogen atom, [H] | 464 |
| C-H | CCc1[c]ccc(C(=O)NCBr)c1 + hydrogen atom, [H] | 472 |
| C-H | CCc1c[c]cc(C(=O)NCBr)c1 + hydrogen atom, [H] | 472 |
| C-H | CCc1[c]c(C(=O)NCBr)ccc1 + hydrogen atom, [H] | 480 |

FC(F)(F)CP:

| bond | radicals formed | bond dissociation enthalpy (kJ/mol) |
| --- | --- | --- |
| C-P | [CH2]C(F)(F)F + [PH2] | 307 |
| P-H | FC(F)(F)C[PH] + hydrogen atom, [H] | 345 |
| C-C | F[C](F)F + [CH2]P | 403 |
| C-H | FC(F)(F)[CH]P + hydrogen atom, [H] | 415 |
| C-F | fluorine atom, [F] + F[C](F)CP | 527 |